Computed bonds broken and formed (gas phase, 298.15 K, bond dissociation enthalpies in kJ/mol, from a machine-learned potential, ±2 kJ/mol)

CNS(=O)(=O)c1cccc(S)c1 + Br → CNS(=O)(=O)c1cccc(Br)c1 + S; broken C-S in CNS(=O)(=O)c1cccc(S)c1 368, Br-H in Br 365; formed C-Br in CNS(=O)(=O)c1cccc(Br)c1 341, S-H in S 380; ΔH 733 - 721 = 12 kJ/mol

COCC(=O)N(C)COC(C)=O + ClCl → COCC(=O)N(C)CCl + CC(=O)OCl; broken C-O in COCC(=O)N(C)COC(C)=O 352, Cl-Cl in ClCl 242; formed C-Cl in COCC(=O)N(C)CCl 331, O-Cl in CC(=O)OCl 197; ΔH 594 - 528 = 66 kJ/mol